**Conformers of O=C(Cc1ccn(CCO)n1)c1ccno1, computed (isolated molecules, atoms numbered as in the SMILES, hydrogens last, from a machine-learned potential, ±0.004 eV)**

conformer: shape | relative energy (eV)
1: O1-C2-C3-C4 -135°; C2-C3-C4-C5 -142°; C6-N7-C8-C9 101°; N7-C8-C9-O10 -64°; C8-C9-O10-H25 108°; hydrogen bond O10-H···N15 2.22 Å | 0.000
2: O1-C2-C3-C4 100°; C2-C3-C4-C5 -61°; C6-N7-C8-C9 125°; N7-C8-C9-O10 72°; C8-C9-O10-H25 -53°; hydrogen bond O10-H···N11 2.09 Å | 0.014
3: O1-C2-C3-C4 99°; C2-C3-C4-C5 -55°; C6-N7-C8-C9 -132°; N7-C8-C9-O10 -72°; C8-C9-O10-H25 51°; hydrogen bond O10-H···N11 2.06 Å | 0.021
4: O1-C2-C3-C4 103°; C2-C3-C4-C5 -47°; C6-N7-C8-C9 -129°; N7-C8-C9-O10 -71°; C8-C9-O10-H25 50°; hydrogen bond O10-H···N11 2.05 Å | 0.021
5: O1-C2-C3-C4 110°; C2-C3-C4-C5 112°; C6-N7-C8-C9 133°; N7-C8-C9-O10 72°; C8-C9-O10-H25 -52°; hydrogen bond O10-H···N11 2.05 Å | 0.024